Computed positions (Å) and forces (kcal/mol/Å, ±0.2), distorted molecules. Atoms in the order of the SMILES, hydrogens last

C/N=C(/Cc1ccncc1)OC(F)(F)F

Energy above the relaxed shape: 3.5 kcal/mol

24
positions, forces
C 0.804 2.991 1.440 -0.1 -0.8 0.0
N 0.476 2.301 0.200 0.2 0.5 0.2
C -0.302 1.318 0.231 0.2 -0.4 -0.1
C -0.627 0.512 -0.990 -0.4 0.2 -0.4
C 0.162 -0.776 -1.046 -0.1 0.6 0.3
C 1.544 -0.774 -0.885 -2.3 -0.7 -0.4
C 2.233 -1.976 -0.973 -83.9 3.9 -9.3
N 1.650 -3.154 -1.207 -2.4 -1.7 -0.3
C 0.325 -3.146 -1.360 0.1 0.0 -0.1
C -0.455 -1.997 -1.288 0.5 0.2 0.2
O -0.778 0.863 1.476 0.0 -0.3 0.2
C -2.022 0.358 1.590 -0.6 0.2 0.1
F -2.931 1.125 0.982 0.1 0.0 -0.2
F -2.317 0.294 2.874 0.1 0.0 0.0
F -2.136 -0.868 1.079 0.1 0.1 0.1
H 1.517 2.399 2.014 0.1 0.1 0.1
H 1.262 3.942 1.194 0.1 0.4 -0.2
H -0.073 3.157 2.064 -0.1 0.0 -0.1
H -0.358 1.144 -1.835 -0.1 -0.3 0.2
H -1.692 0.301 -1.055 0.1 0.0 0.0
H 2.076 0.150 -0.696 0.1 -0.1 0.0
H 3.223 -1.993 -0.860 88.5 -1.9 10.0
H -0.139 -4.106 -1.545 -0.2 -0.2 -0.1
H -1.527 -2.062 -1.410 -0.2 0.0 -0.1

C#C[C@](O)(CC(=C)C)OC

Energy above the relaxed shape: 28.8 kcal/mol

22
positions, forces
C 0.772 -3.169 1.331 -13.8 48.0 -22.2
C 0.466 -2.130 0.721 11.8 -86.4 50.1
C 0.012 -0.894 0.127 2.0 26.6 -56.6
O -0.315 -1.172 -1.288 -9.8 -164.9 129.9
C 1.113 0.151 0.212 76.3 -22.9 -17.6
C 0.926 1.400 -0.584 -38.4 17.6 40.4
C 1.296 1.502 -1.834 38.7 -45.2 -40.4
C 0.179 2.550 0.123 -59.9 -39.6 -45.1
O -1.048 -0.275 0.756 -25.0 -5.8 -1.9
C -2.255 -1.023 0.698 12.0 -35.4 49.1
H 1.035 -4.048 1.930 -4.8 20.6 -17.2
H -0.225 -0.425 -1.690 19.3 167.9 -91.4
H 1.259 0.415 1.252 -0.9 -3.6 6.5
H 2.121 -0.366 -0.144 -46.6 21.7 16.2
H 1.098 2.377 -2.399 -0.4 13.4 -11.6
H 1.883 0.644 -2.321 -22.9 33.5 14.1
H 0.002 3.386 -0.613 3.2 -17.7 23.8
H -0.843 2.118 0.528 44.0 23.2 -21.5
H 0.713 2.844 0.963 23.7 19.1 33.2
H -2.576 -1.304 -0.272 -1.3 3.1 -25.5
H -2.087 -1.979 1.273 -6.0 17.5 -12.1
H -3.024 -0.483 1.226 -1.4 9.3 -0.2

CP(C)/C=C/C(=O)CCCl

Energy above the relaxed shape: 141.9 kcal/mol

22
positions, forces
C -0.103 -1.538 2.695 -2.0 -100.5 28.2
P 1.137 -1.320 1.537 90.8 -85.8 61.9
C 2.128 -0.085 2.342 26.2 -178.7 78.7
C 0.446 -0.573 0.263 249.4 81.5 -23.5
C -0.721 -0.586 -0.001 -346.4 49.2 -72.8
C -1.327 0.328 -1.102 -131.9 -104.7 -10.0
O -2.733 0.261 -1.319 181.2 24.4 29.1
C -0.399 0.850 -2.151 2.4 73.2 16.1
C -1.263 1.448 -3.169 6.3 -5.6 -108.5
Cl 0.107 2.407 -4.541 -33.4 -30.9 32.2
H -0.613 -0.788 3.099 -48.1 82.6 27.1
H -0.778 -2.306 2.407 -27.9 -6.7 -27.5
H 0.178 -2.154 3.551 27.8 9.6 6.4
H 2.590 -0.461 3.345 -11.8 1.3 -47.6
H 2.807 0.186 1.727 116.6 42.2 -89.4
H 1.665 0.661 2.641 -111.0 163.4 55.2
H 1.260 0.031 -0.331 -41.2 -25.1 15.7
H -1.626 -1.001 0.642 52.1 12.3 -29.5
H 0.241 1.700 -1.666 -20.5 -35.8 -20.8
H 0.234 0.245 -2.790 9.0 -23.5 24.9
H -1.895 0.763 -3.849 35.4 17.6 27.1
H -1.798 2.325 -3.103 -23.0 39.9 26.9